## Deprotonation enthalpies, computed (gas phase, 298.15 K, machine-learned potential, ±0.02 eV)

### O=C1CCC(C2CCC2)N1

| ion formed | atom | deprotonation enthalpy (eV) |
| --- | --- | --- |
| O=C1CCC(C2CCC2)[N-]1 | N | 15.585 |
| O=C1[CH-]CC(C2CCC2)N1 | C | 16.283 |

### NC(=O)N1CCC(CO)CC1=O

| ion formed | atom | deprotonation enthalpy (eV) |
| --- | --- | --- |
| NC(=O)N1CCC(CO)[CH-]C1=O | C | 15.285 |
| NC(=O)N1CCC(C[O-])CC1=O | O | 15.621 |
| [NH-]C(=O)N1CCC(CO)CC1=O | N | 15.649 |

### NC1CCC(C(F)(F)F)C1

| ion formed | atom | deprotonation enthalpy (eV) |
| --- | --- | --- |
| [NH-]C1CCC(C(F)(F)F)C1 | N | 16.768 |

### C#Cc1cccc2ccc(Cl)cc12

| ion formed | atom | deprotonation enthalpy (eV) |
| --- | --- | --- |
| [C-]#Cc1cccc2ccc(Cl)cc12 | C | 15.818 |

### COC(Cc1ccc(C#N)cc1)(OC)C(C)=O

| ion formed | atom | deprotonation enthalpy (eV) |
| --- | --- | --- |
| [CH2-]C(=O)C(Cc1ccc(C#N)cc1)(OC)OC | C | 15.232 |

### CS(=O)(=O)C1CCN(C(F)(F)F)C(=O)C1

| ion formed | atom | deprotonation enthalpy (eV) |
| --- | --- | --- |
| CS(=O)(=O)C1[CH-]C(=O)N(C(F)(F)F)CC1 | C | 14.906 |
| [CH2-]S(=O)(=O)C1CCN(C(F)(F)F)C(=O)C1 | C | 15.297 |
| CS(=O)(=O)[C-]1CCN(C(F)(F)F)C(=O)C1 | C | 15.355 |